# Computed reaction enthalpies from bond strengths (isolated molecules, 298.15 K, bond dissociation enthalpies in kcal/mol, from a machine-learned potential, ±0.5 kcal/mol)

C=C(CCO)C1CO1 + chloromethane (CCl) -> C=C(CCOC)C1CO1 + hydrogen chloride (Cl): ΔH 3.0 kcal/mol
  broken: O-H in C=C(CCO)C1CO1 106.5, C-Cl in chloromethane (CCl) 83.6
  formed: O-C in C=C(CCOC)C1CO1 84.1, H-Cl in hydrogen chloride (Cl) 103.0